## Proton affinities (computed, isolated molecules, 298.15 K, from a machine-learned potential, ±0.02 eV)

### CCCC(=O)CC#N

| ion formed | atom | proton affinity (eV) |
| --- | --- | --- |
| CCCC(=O)CC#[NH+] | N | 8.225 |
| CCCC(=[OH+])CC#N | O | 8.119 |

### CCCC(=O)CC(=O)OC

| ion formed | atom | proton affinity (eV) |
| --- | --- | --- |
| CCCC(=O)CC(=[OH+])OC | O | 9.157 |
| CCCC(=[OH+])CC(=O)OC | O | 9.140 |

### CCCC(=O)CC(N)=O

| ion formed | atom | proton affinity (eV) |
| --- | --- | --- |
| CCCC(=O)CC(N)=[OH+] | O | 9.364 |

### CCCC(=O)CC1CC1

| ion formed | atom | proton affinity (eV) |
| --- | --- | --- |
| CCCC(=[OH+])CC1CC1 | O | 8.948 |

### CCCC(=O)CC=O

| ion formed | atom | proton affinity (eV) |
| --- | --- | --- |
| CCCC(=[OH+])CC=O | O | 8.838 |

### CCCC(=O)CCN

| ion formed | atom | proton affinity (eV) |
| --- | --- | --- |
| CCCC(=O)CC[NH3+] | N | 9.819 |

### CCCC(=O)CN=[N+]=[N-]

| ion formed | atom | proton affinity (eV) |
| --- | --- | --- |
| CCCC(=[OH+])CN=[N+]=[N-] | O | 8.638 |

### CCCC(=O)COC

| ion formed | atom | proton affinity (eV) |
| --- | --- | --- |
| CCCC(=[OH+])COC | O | 8.917 |
| CCCC(=O)C[OH+]C | O | 8.721 |

### CCCC(=O)COC(C)=O

| ion formed | atom | proton affinity (eV) |
| --- | --- | --- |
| CCCC(=O)COC(C)=[OH+] | O | 8.853 |

### CCCC(=O)COP(=O)(O)O

| ion formed | atom | proton affinity (eV) |
| --- | --- | --- |
| CCCC(=O)COP(O)(O)=[OH+] | O | 9.124 |

### CCCC(=O)CS

| ion formed | atom | proton affinity (eV) |
| --- | --- | --- |
| CCCC(=[OH+])CS | O | 8.570 |

### CCCC(=O)C[N+](=O)[O-]

| ion formed | atom | proton affinity (eV) |
| --- | --- | --- |
| CCCC(=[OH+])C[N+](=O)[O-] | O | 8.328 |